# Computed enthalpies of isomers (isolated molecules, 298.15 K, ±0.012 eV)

## C11H8F3NO3

isomer: enthalpy above the lowest of these (eV)
O=C1NC(=O)[C@H](C(F)(F)F)[C@@H]1Oc1ccccc1: 0.118
O=C1NC(=O)[C@@H](C(F)(F)F)[C@@H]1Oc1ccccc1: 0.000

## C10H15BrF3N3O5

CO[C@@H]1C[C@@H]2O[C@](Br)(OC(F)(F)F)[C@H]2[C@](NN)(C(=O)O)[C@H]1N: 0.359
CO[C@@H]1C[C@@H]2O[C@@](Br)(OC(F)(F)F)[C@H]2[C@@](NN)(C(=O)O)[C@@H]1N: 0.339
CO[C@@H]1C[C@@H]2O[C@](Br)(OC(F)(F)F)[C@@H]2[C@@](NN)(C(=O)O)[C@@H]1N: 0.026
CO[C@@H]1C[C@@H]2O[C@](Br)(OC(F)(F)F)[C@@H]2[C@](NN)(C(=O)O)[C@H]1N: 0.000

## C9H10ClFO

C#C[C@@]1(C=O)[C@H](Cl)CCC[C@@H]1F: 0.122
C#C[C@@]1(C=O)[C@@H](F)CCC[C@@H]1Cl: 0.061
C#C[C@@]1(C=O)[C@H](F)CCC[C@H]1Cl: 0.029
C#C[C@]1(C=O)[C@H](Cl)CCC[C@@H]1F: 0.000